## Computed enthalpies of isomers (gas phase, 298.15 K)

### C15H26F3NS (±1.3 kJ/mol)

isomer,ΔH relative to the lowest isomer listed (kJ/mol)
CC[C@H]1C[C@](N(C)C2CC2)(C(C)(C)CC(F)(F)F)CS1,7.2
CC[C@H]1C[C@@](N(C)C2CC2)(C(C)(C)CC(F)(F)F)CS1,0.0

### C9H15NO2 (±0.9 kJ/mol)

isomer,ΔH relative to the lowest isomer listed (kJ/mol)
CC(C)(C)/C=N\C(=O)C[C@H]1CO1,9.8
CC(C)(C)/C=N/C(=O)C[C@H]1CO1,0.0

### C16H18N2O2 (±1.3 kJ/mol)

isomer,ΔH relative to the lowest isomer listed (kJ/mol)
O=C(O[C@H]1CC[C@H]2CCC[C@@H]21)c1ccc2c[nH]nc2c1,37.5
O=C(O[C@H]1CC[C@@H]2CCC[C@H]21)c1ccc2c[nH]nc2c1,35.3
O=C(O[C@H]1CC[C@H]2CCC[C@H]21)c1ccc2c[nH]nc2c1,2.0
O=C(O[C@H]1CC[C@@H]2CCC[C@@H]21)c1ccc2c[nH]nc2c1,0.0

### C4H6FNO (±1.4 kJ/mol)

isomer,ΔH relative to the lowest isomer listed (kJ/mol)
OC/C=C/C=N/F,268.2
C=CC/C(F)=N/O,213.9
N#C[C@H](O)CCF,53.4
C[C@](O)(C#N)CF,42.6
NC(=O)C/C=C\F,10.9
N#CCC[C@H](O)F,0.0

### C17H29FN2O2S (±1.4 kJ/mol)

isomer,ΔH relative to the lowest isomer listed (kJ/mol)
CS[C@]1([C@H](C)[C@@]23CCOC[C@H]2CC[C@@H](C)N3)CC[C@@H]1/C(F)=N/O,35.5
CS[C@]1([C@H](C)[C@]23CCOC[C@@H]2CC[C@H](C)N3)CC[C@H]1/C(F)=N\O,26.9
CS[C@]1([C@H](C)[C@]23CCOC[C@H]2CC[C@H](C)N3)CC[C@@H]1/C(F)=N/O,6.8
CS[C@]1([C@H](C)[C@]23CCOC[C@H]2CC[C@@H](C)N3)CC[C@@H]1/C(F)=N/O,0.0

### C8H12O3S (±2 kJ/mol)

isomer,ΔH relative to the lowest isomer listed (kJ/mol)
C=C(C)CC(=O)C(=O)C[S@](C)=O,110.4
C=CC/C=C/C(=O)CS(C)(=O)=O,102.5
CSC/C=C/C(=O)COC(C)=O,0.0

### C10H13N3O2 (±3 kJ/mol)

isomer,ΔH relative to the lowest isomer listed (kJ/mol)
O=C(OC1CCCCC1)c1ccnnn1,266.0
O=C(O[C@H]1CCCCN1)c1cnccn1,124.5
CC(=O)Nc1c(CN)cccc1C(N)=O,0.0

### C11H19BN2O2 (±1.1 kJ/mol)

isomer,ΔH relative to the lowest isomer listed (kJ/mol)
C[C@H]1C[C@]2(B(O)O)CCCC[C@@]2(C#N)CN1,21.9
C[C@H]1C[C@@]2(B(O)O)CCCC[C@@]2(C#N)CN1,17.7
C[C@H]1C[C@]2(B(O)O)CCCC[C@]2(C#N)CN1,14.8
C[C@H]1C[C@@]2(B(O)O)CCCC[C@]2(C#N)CN1,0.0